Enthalpies of isomers, computed (gas phase, 298.15 K, ±0.9 kJ/mol)

C6H9NO3

isomer                    relative enthalpy (kJ/mol)
C=C[C@@H](N/C=C/O)C(=O)O  15
C=C[C@@H](N/C=C\O)C(=O)O  0

C10H22N4

isomer                                      relative enthalpy (kJ/mol)
CN[C@@H]1CC[C@@H]1N[C@H]1C[C@H](N)N(C)C1    13
CN[C@@H]1CC[C@@H]1N[C@@H]1C[C@@H](N)N(C)C1  6
CN[C@@H]1CC[C@@H]1N[C@H]1C[C@@H](N)N(C)C1   5
CN[C@@H]1CC[C@H]1N[C@@H]1C[C@@H](N)N(C)C1   0